Calculated geometry (gas phase, Å, at the energy minimum)

**CC(=C=O)C(=O)O, C4H4O3**

Rotational constants (GHz): 4.034, 2.356, 1.501

11
CC(=C=O)C(=O)O
C -1.46 -0.50 0.24
C -0.03 -0.27 -0.16
C 0.63 -1.13 -0.92
O 1.18 -1.89 -1.60
C 0.68 0.91 0.31
O 0.19 1.76 1.01
O 1.96 0.97 -0.14
H -1.84 -1.43 -0.16
H -1.55 -0.52 1.33
H -2.08 0.32 -0.13
H 2.33 1.79 0.22

**CC(=C=O)C=O, C4H4O2**

Rotational constants (GHz): 7.204, 2.470, 1.861

10
CC(=C=O)C=O
C -0.08 -1.18 -0.51
C 0.02 0.12 0.26
C 0.13 0.16 1.58
O 0.23 0.23 2.73
C 0.01 1.39 -0.45
O -0.09 1.46 -1.66
H -0.05 -2.04 0.16
H -1.01 -1.20 -1.07
H 0.75 -1.25 -1.21
H 0.08 2.30 0.17

**CC(=C=O)CC#N, C5H5NO**

Rotational constants (GHz): 5.078, 1.570, 1.351

12
CC(=C=O)CC#N
C -0.34 0.86 -1.15
C 0.18 0.48 0.21
C 0.26 1.36 1.18
O 0.34 2.15 2.03
C 0.59 -0.95 0.49
C -0.54 -1.87 0.31
N -1.44 -2.58 0.14
H 0.43 0.69 -1.91
H -0.63 1.91 -1.19
H -1.21 0.25 -1.41
H 0.97 -1.06 1.50
H 1.38 -1.25 -0.20

**CC(=C=O)CC(=O)O, C5H6O3**

Rotational constants (GHz): 3.788, 1.168, 1.053

14
CC(=C=O)CC(=O)O
C 1.07 -0.77 -1.25
C -0.08 0.16 -0.93
C -1.01 0.39 -1.83
O -1.84 0.60 -2.62
C -0.16 0.82 0.41
C -0.40 -0.14 1.54
O -0.59 -1.32 1.45
O -0.36 0.50 2.73
H 2.02 -0.24 -1.14
H 1.00 -1.14 -2.27
H 1.07 -1.62 -0.57
H 0.76 1.37 0.63
H -0.96 1.56 0.45
H -0.52 -0.17 3.41

**CC(=C=O)CC(F)F, C5H6F2O**

Rotational constants (GHz): 3.289, 1.208, 1.003

14
CC(=C=O)CC(F)F
C 0.01 -0.11 -1.77
C -0.67 -0.11 -0.43
C -1.74 -0.84 -0.23
O -2.70 -1.48 -0.06
C -0.11 0.71 0.70
C 1.08 0.04 1.36
F 1.62 0.88 2.28
F 0.66 -1.07 2.04
H -0.50 -0.76 -2.48
H 0.04 0.90 -2.19
H 1.04 -0.47 -1.69
H -0.84 0.90 1.48
H 0.23 1.68 0.32
H 1.86 -0.26 0.67

**CC(=C=O)CCc1ccccc1, C11H12O**

Rotational constants (GHz): 1.413, 0.648, 0.590

24
CC(=C=O)CCc1ccccc1
C 2.05 0.44 -2.10
C 0.83 1.13 -1.53
C -0.29 1.13 -2.21
O -1.29 1.15 -2.81
C 0.88 1.76 -0.17
C 1.06 0.74 0.97
C -0.10 -0.21 1.05
C -1.32 0.21 1.58
C -2.41 -0.65 1.61
C -2.30 -1.95 1.11
C -1.09 -2.38 0.59
C 0.01 -1.51 0.56
H 2.90 1.13 -2.12
H 1.88 0.09 -3.12
H 2.33 -0.42 -1.50
H -0.03 2.34 0.01
H 1.72 2.47 -0.14
H 1.99 0.19 0.82
H 1.16 1.29 1.91
H -1.42 1.21 1.96
H -3.35 -0.31 2.02
H -3.15 -2.61 1.14
H -0.99 -3.38 0.21
H 0.95 -1.85 0.15